**Electron affinities of radicals (computed, gas phase, 298.15 K, ±1.9 kJ/mol)**

radical: anion | electron affinity (kJ/mol)
[S]C1CCCCC1Br: [S-]C1CCCCC1Br | 247
[S]C1CCCCC1Cl: [S-]C1CCCCC1Cl | 241
[S]C1CCCCC1S: [S-]C1CCCCC1S | 241
[C]#CC1CCN=N1: [C-]#CC1CCN=N1 | 319
[CH2]C(=O)NC1CCN=N1: [CH2-]C(=O)NC1CCN=N1 | 178
CC(=O)[N]C1CCN=N1: CC(=O)[N-]C1CCN=N1 | 294
COC(=O)[C]1CCN=N1: COC(=O)[C-]1CCN=N1 | 206